Calculated binding of pairs of molecules (gas phase, best geometry found, against the relaxed molecules far apart, from a machine-learned potential, ±0.4 kJ/mol)

pair                            interaction energy (kJ/mol)
C#C[SiH2]OC with COC            -16.3
CC#N with O=S=O                 -18.6
CN(C)/C=C/P with CN             -19.6
OC1CC1 with Br                  -23.4
COC(=O)CBr with CNC             -25.3
N=CC1CCC1 with O                -28.3
COCN=C=N with Cl                -30.4
[Br-] with c1ccoc1              -30.8
Oc1ccccn1 with O=S=O            -33.4
C[C@@H](Cl)C(N)=O with NC=O     -61.9
O=C(O)[C@@H](F)Cl with CC(N)=O  -74.6
[Br-] with Oc1ccccc1            -89.1